Conformers, computed (gas phase, atoms numbered as in the SMILES, hydrogens last, ±0.4 kJ/mol):

C#Cc1cccc(C(=O)OCO)c1:

conformer: shape | energy above the lowest (kJ/mol)
1: C6-C7-C8-O9 -2°; C7-C8-O10-C11 -179°; C8-O10-C11-O12 -68°; O10-C11-O12-H20 74°; hydrogen bond O12-H···O9 2.21 Å | 0.0
2: C6-C7-C8-O9 176°; C7-C8-O10-C11 -179°; C8-O10-C11-O12 -68°; O10-C11-O12-H20 74°; hydrogen bond O12-H···O9 2.21 Å | 0.3
3: C6-C7-C8-O9 2°; C7-C8-O10-C11 180°; C8-O10-C11-O12 178°; O10-C11-O12-H20 70° | 14.8
4: C6-C7-C8-O9 176°; C7-C8-O10-C11 180°; C8-O10-C11-O12 178°; O10-C11-O12-H20 -71° | 15.4

C#Cc1cccc(C(=O)OCOC)c1:

1: C6-C7-C8-O9 1°; C7-C8-O10-C11 -180°; C8-O10-C11-O12 101°; O10-C11-O12-C13 -75° | 0.0
2: C6-C7-C8-O9 178°; C7-C8-O10-C11 178°; C8-O10-C11-O12 -102°; O10-C11-O12-C13 74° | 0.3
3: C6-C7-C8-O9 180°; C7-C8-O10-C11 -177°; C8-O10-C11-O12 85°; O10-C11-O12-C13 68° | 1.5
4: C6-C7-C8-O9 2°; C7-C8-O10-C11 180°; C8-O10-C11-O12 -178°; O10-C11-O12-C13 71° | 1.8
5: C6-C7-C8-O9 177°; C7-C8-O10-C11 180°; C8-O10-C11-O12 178°; O10-C11-O12-C13 -72° | 2.4

C#Cc1cccc(C(=O)OCS(C)(=O)=O)c1:

1: C6-C7-C8-O9 176°; C7-C8-O10-C11 179°; C8-O10-C11-S12 -98°; O10-C11-S12-C13 68° | 0.0
2: C6-C7-C8-O9 2°; C7-C8-O10-C11 180°; C8-O10-C11-S12 97°; O10-C11-S12-C13 -69° | 0.3
3: C6-C7-C8-O9 2°; C7-C8-O10-C11 -178°; C8-O10-C11-S12 78°; O10-C11-S12-C13 -104° | 2.0
4: C6-C7-C8-O9 -3°; C7-C8-O10-C11 -173°; C8-O10-C11-S12 99°; O10-C11-S12-C13 63° | 3.4

C#Cc1cccc(C(=O)OCc2ccccc2)c1:

1: C6-C7-C8-O9 1°; C7-C8-O10-C11 179°; C8-O10-C11-C12 -86°; O10-C11-C12-C13 -85° | 0.0
2: C6-C7-C8-O9 5°; C7-C8-O10-C11 -177°; C8-O10-C11-C12 86°; O10-C11-C12-C13 82° | 0.0
3: C6-C7-C8-O9 -178°; C7-C8-O10-C11 -177°; C8-O10-C11-C12 85°; O10-C11-C12-C13 81° | 0.5
4: C6-C7-C8-O9 -1°; C7-C8-O10-C11 -180°; C8-O10-C11-C12 -180°; O10-C11-C12-C13 89° | 1.7
5: C6-C7-C8-O9 1°; C7-C8-O10-C11 179°; C8-O10-C11-C12 -179°; O10-C11-C12-C13 67° | 1.9

C=CCOC(=O)c1cccc(C(=O)OC)c1:

1: C1-C2-C3-O4 -116°; C2-C3-O4-C5 -80°; C3-O4-C5-O6 0°; O4-C5-C7-C8 179°; C10-C11-C12-O13 -1° | 0.0
2: C1-C2-C3-O4 123°; C2-C3-O4-C5 177°; C3-O4-C5-O6 0°; O4-C5-C7-C8 -180°; C10-C11-C12-O13 0° | 0.4
3: C1-C2-C3-O4 0°; C2-C3-O4-C5 -179°; C3-O4-C5-O6 0°; O4-C5-C7-C8 -179°; C10-C11-C12-O13 -178° | 0.7
4: C1-C2-C3-O4 125°; C2-C3-O4-C5 178°; C3-O4-C5-O6 1°; O4-C5-C7-C8 1°; C10-C11-C12-O13 0° | 0.9
5: C1-C2-C3-O4 123°; C2-C3-O4-C5 177°; C3-O4-C5-O6 0°; O4-C5-C7-C8 178°; C10-C11-C12-O13 180° | 1.0

C=CCOC(=O)c1cccc(C(C)=O)c1:

1: C1-C2-C3-O4 117°; C2-C3-O4-C5 80°; C3-O4-C5-O6 0°; O4-C5-C7-C8 1°; C10-C11-C12-C13 -179° | 0.0
2: C1-C2-C3-O4 -123°; C2-C3-O4-C5 -177°; C3-O4-C5-O6 0°; O4-C5-C7-C8 0°; C10-C11-C12-C13 180° | 0.4
3: C1-C2-C3-O4 -122°; C2-C3-O4-C5 -177°; C3-O4-C5-O6 0°; O4-C5-C7-C8 -179°; C10-C11-C12-C13 -179° | 0.9
4: C1-C2-C3-O4 -1°; C2-C3-O4-C5 180°; C3-O4-C5-O6 0°; O4-C5-C7-C8 1°; C10-C11-C12-C13 179° | 1.0
5: C1-C2-C3-O4 0°; C2-C3-O4-C5 180°; C3-O4-C5-O6 0°; O4-C5-C7-C8 180°; C10-C11-C12-C13 0° | 2.4